Conformers (calculated, gas phase, atoms numbered as in the SMILES, hydrogens last, ±0.004 eV):

**CCc1ccncc1O**

conformer	shape	ΔE (eV)
1	C1-C2-C3-C4 -101°; C7-C8-O9-H18 -1°	0.000
2	C1-C2-C3-C4 0°; C7-C8-O9-H18 -1°	0.017
3	C1-C2-C3-C4 99°; C7-C8-O9-H18 178°	0.046
4	C1-C2-C3-C4 0°; C7-C8-O9-H18 -179°	0.053

18
CCc1ccncc1O conformer 1, 0.000 eV
C -1.15 2.07 -0.24
C -0.45 1.28 0.87
C -0.04 -0.09 0.41
C -0.76 -1.24 0.71
C -0.36 -2.48 0.23
N 0.72 -2.64 -0.53
C 1.42 -1.55 -0.83
C 1.09 -0.27 -0.39
O 1.83 0.82 -0.72
H -1.42 3.06 0.11
H -2.05 1.56 -0.56
H -0.49 2.17 -1.10
H 0.44 1.82 1.20
H -1.11 1.17 1.73
H -1.65 -1.16 1.33
H -0.92 -3.37 0.47
H 2.30 -1.69 -1.45
H 2.58 0.55 -1.25

18
CCc1ccncc1O conformer 2, 0.017 eV
C -0.96 2.34 -0.05
C -0.65 1.09 -0.86
C -0.01 -0.02 -0.08
C 0.29 0.03 1.28
C 0.88 -1.06 1.91
N 1.19 -2.19 1.28
C 0.91 -2.26 -0.02
C 0.32 -1.22 -0.73
O 0.04 -1.30 -2.06
H -1.66 2.13 0.76
H -0.06 2.77 0.39
H -1.42 3.09 -0.69
H -1.56 0.71 -1.32
H 0.01 1.34 -1.69
H 0.07 0.92 1.85
H 1.12 -1.02 2.96
H 1.16 -3.18 -0.54
H 0.32 -2.16 -2.38

18
CCc1ccncc1O conformer 3, 0.046 eV
C 1.28 0.33 1.90
C 0.96 1.03 0.58
C -0.09 0.31 -0.21
C -1.43 0.72 -0.20
C -2.38 -0.00 -0.90
N -2.09 -1.09 -1.62
C -0.82 -1.48 -1.64
C 0.20 -0.83 -0.96
O 1.45 -1.35 -1.07
H 0.39 0.28 2.52
H 1.62 -0.70 1.73
H 2.06 0.85 2.44
H 0.62 2.05 0.78
H 1.87 1.14 -0.02
H -1.72 1.60 0.37
H -3.42 0.31 -0.90
H -0.58 -2.36 -2.22
H 2.07 -0.80 -0.59

18
CCc1ccncc1O conformer 4, 0.053 eV
C 1.31 1.12 -1.73
C 1.33 0.09 -0.61
C 0.01 -0.09 0.10
C -1.15 0.60 -0.22
C -2.32 0.36 0.49
N -2.41 -0.52 1.49
C -1.31 -1.19 1.80
C -0.09 -1.01 1.15
O 0.96 -1.77 1.57
H 1.04 2.10 -1.36
H 2.30 1.19 -2.19
H 0.60 0.84 -2.51
H 2.08 0.39 0.13
H 1.65 -0.87 -1.01
H -1.15 1.33 -1.01
H -3.23 0.90 0.25
H -1.37 -1.91 2.61
H 1.74 -1.55 1.06

**CCc1cnccc1C**

conformer	shape	ΔE (eV)
1	C1-C2-C3-C4 -91°	0.000
2	C1-C2-C3-C4 -1°	0.022

**CCc1cnccc1C#N**

conformer	shape	ΔE (eV)
1	C1-C2-C3-C4 -98°	0.000
2	C1-C2-C3-C4 0°	0.043

18
CCc1cnccc1C#N conformer 1, 0.000 eV
C -0.44 -2.30 0.38
C -1.05 -0.96 0.78
C -0.16 0.19 0.41
C 0.69 0.78 1.35
N 1.53 1.78 1.10
C 1.58 2.25 -0.15
C 0.79 1.75 -1.18
C -0.09 0.70 -0.88
C -0.93 0.16 -1.92
N -1.60 -0.29 -2.74
H -1.10 -3.12 0.65
H 0.52 -2.45 0.89
H -0.27 -2.35 -0.69
H -1.23 -0.94 1.85
H -2.02 -0.84 0.29
H 0.67 0.43 2.38
H 2.27 3.05 -0.34
H 0.84 2.15 -2.18

18
CCc1cnccc1C#N conformer 2, 0.043 eV
C 0.80 -0.29 2.44
C -0.27 -0.55 1.39
C 0.02 0.00 0.02
C 1.18 0.70 -0.29
N 1.47 1.21 -1.50
C 0.57 1.02 -2.47
C -0.62 0.34 -2.29
C -0.90 -0.17 -1.03
C -2.12 -0.89 -0.79
N -3.10 -1.46 -0.59
H 0.50 -0.72 3.39
H 1.75 -0.75 2.15
H 0.97 0.77 2.58
H -0.45 -1.62 1.30
H -1.22 -0.13 1.73
H 1.93 0.87 0.47
H 0.82 1.44 -3.43
H -1.32 0.22 -3.10

**CCc1cnccc1C(=O)O**

conformer	shape	ΔE (eV)
1	C1-C2-C3-C4 -92°; C7-C8-C9-O10 164°; C8-C9-O11-H20 179°	0.000
2	C1-C2-C3-C4 -103°; C7-C8-C9-O10 15°; C8-C9-O11-H20 179°	0.053
3	C1-C2-C3-C4 -4°; C7-C8-C9-O10 -168°; C8-C9-O11-H20 -179°	0.054
4	C1-C2-C3-C4 6°; C7-C8-C9-O10 -17°; C8-C9-O11-H20 -179°	0.104
5	C1-C2-C3-C4 -87°; C7-C8-C9-O10 139°; C8-C9-O11-H20 -7°	0.217

**CCc1cnccc1Cl**

conformer	shape	ΔE (eV)
1	C1-C2-C3-C4 -98°	0.000
2	C1-C2-C3-C4 0°	0.033

17
CCc1cnccc1Cl conformer 1, 0.000 eV
C 1.43 0.03 -1.91
C -0.06 0.15 -1.61
C -0.36 -0.04 -0.15
C -0.78 -1.28 0.33
N -1.03 -1.57 1.61
C -0.87 -0.58 2.49
C -0.46 0.70 2.14
C -0.20 0.96 0.80
Cl 0.31 2.54 0.33
H 2.00 0.77 -1.36
H 1.80 -0.96 -1.63
H 1.62 0.18 -2.97
H -0.43 1.12 -1.93
H -0.61 -0.61 -2.18
H -0.93 -2.09 -0.37
H -1.08 -0.81 3.53
H -0.34 1.48 2.88

17
CCc1cnccc1Cl conformer 2, 0.033 eV
C -0.44 -0.81 2.33
C -0.06 -1.25 0.93
C 0.04 -0.15 -0.09
C -0.19 1.19 0.22
N -0.11 2.21 -0.65
C 0.21 1.91 -1.91
C 0.46 0.61 -2.35
C 0.37 -0.41 -1.42
Cl 0.67 -2.04 -1.93
H 0.29 -0.11 2.74
H -1.42 -0.33 2.35
H -0.48 -1.67 2.99
H 0.90 -1.78 0.95
H -0.78 -1.99 0.57
H -0.45 1.47 1.23
H 0.27 2.73 -2.60
H 0.72 0.41 -3.37

**CCc1cnccc1OC**

conformer	shape	ΔE (eV)
1	C1-C2-C3-C4 -102°; C7-C8-O9-C10 -1°	0.000
2	C1-C2-C3-C4 0°; C7-C8-O9-C10 0°	0.032